**Bond lengths and angles, calculated (isolated molecules, atoms numbered as in the SMILES, hydrogens last)**

COC(=O)/C=C\[C@H]1c2snnc2S[C@H]1N(C)C:

bond: length (Å)
C1-O2: 1.432
O2-C3: 1.341
C3=O4: 1.210
C3-C5: 1.476
C5=C6: 1.337
C6-C7: 1.501
C7-C8: 1.495
C8:S9: 1.683
S9:N10: 1.701
N10:N11: 1.290
N11:C12: 1.356
C12-S13: 1.747
S13-C14: 1.895
C14-N15: 1.426
N15-C16: 1.454
N15-C17: 1.454
C14-C7: 1.560
C12:C8: 1.371

angle: value (degrees)
C1-O2-C3: 114.4
O2-C3-O4: 123.2
O2-C3-C5: 110.7
O4-C3-C5: 126.1
C3-C5-C6: 123.8
C5-C6-C7: 126.3
C6-C7-C8: 115.2
C6-C7-C14: 113.5
C8-C7-C14: 105.5
C7-C8-S9: 137.7
C7-C8-C12: 115.1
S9-C8-C12: 107.2
C8-S9-N10: 92.7
S9-N10-N11: 111.6

COC(=O)c1cc(/C=N\O)cs1:

bond: length (Å)
C1-O2: 1.432
O2-C3: 1.342
C3=O4: 1.205
C3-C5: 1.469
C5:C6: 1.367
C6:C7: 1.423
C7-C8: 1.457
C8=N9: 1.281
N9-O10: 1.398
C7:C11: 1.381
C11:S12: 1.700
S12:C5: 1.717

angle: value (degrees)
C1-O2-C3: 114.4
O2-C3-O4: 124.1
O2-C3-C5: 111.6
O4-C3-C5: 124.3
C3-C5-C6: 125.3
C3-C5-S12: 123.2
C6-C5-S12: 111.5
C5-C6-C7: 113.0
C6-C7-C8: 120.3
C6-C7-C11: 111.2
C8-C7-C11: 128.5
C7-C8-N9: 130.8
C8-N9-O10: 112.3
C7-C11-S12: 112.4

FC(F)(F)O[C@]12CCCCO[C@H]1[N@]2C[C@H]1SC[C@H]2OCCCN[C@H]21:

bond: length (Å)
F1-C2: 1.324
C2-F3: 1.337
C2-F4: 1.337
C2-O5: 1.341
O5-C6: 1.431
C6-C7: 1.506
C7-C8: 1.523
C8-C9: 1.524
C9-C10: 1.518
C10-O11: 1.422
O11-C12: 1.381
C12-N13: 1.446
N13-C14: 1.458
C14-C15: 1.517
C15-S16: 1.837
S16-C17: 1.823
C17-C18: 1.529
C18-O19: 1.411
O19-C20: 1.418
C20-C21: 1.535
C21-C22: 1.528
C22-N23: 1.459
N23-C24: 1.450
C12-C6: 1.479
C24-C15: 1.526
N13-C6: 1.454
C24-C18: 1.535

angle: value (degrees)
F1-C2-F3: 107.5
F1-C2-F4: 108.3
F1-C2-O5: 108.3
F3-C2-F4: 106.8
F3-C2-O5: 112.6
F4-C2-O5: 113.1
C2-O5-C6: 119.0
O5-C6-C7: 114.5
O5-C6-C12: 109.2
O5-C6-N13: 116.7
C7-C6-C12: 127.0
C7-C6-N13: 119.5
C12-C6-N13: 59.1
C6-C7-C8: 114.6

FC(F)(F)O[C@]12CCCCO[C@H]1[N@]2C[C@@H]1SC[C@@H]2OCCCN[C@@H]21:

bond: length (Å)
F1-C2: 1.337
C2-F3: 1.321
C2-F4: 1.336
C2-O5: 1.343
O5-C6: 1.426
C6-C7: 1.510
C7-C8: 1.526
C8-C9: 1.528
C9-C10: 1.521
C10-O11: 1.428
O11-C12: 1.380
C12-N13: 1.446
N13-C14: 1.459
C14-C15: 1.519
C15-S16: 1.832
S16-C17: 1.811
C17-C18: 1.519
C18-O19: 1.410
O19-C20: 1.417
C20-C21: 1.520
C21-C22: 1.519
C22-N23: 1.462
N23-C24: 1.456
C12-C6: 1.486
C24-C15: 1.535
N13-C6: 1.438
C24-C18: 1.535

angle: value (degrees)
F1-C2-F3: 107.7
F1-C2-F4: 106.7
F1-C2-O5: 112.7
F3-C2-F4: 108.5
F3-C2-O5: 108.1
F4-C2-O5: 112.9
C2-O5-C6: 118.5
O5-C6-C7: 114.4
O5-C6-C12: 114.9
O5-C6-N13: 112.8
C7-C6-C12: 125.8
C7-C6-N13: 117.6
C12-C6-N13: 59.3
C6-C7-C8: 112.7

N#Cc1ccc(C(=O)C[C@H]2CNc3nsnc3[C@H]2[N+](=O)[O-])cc1:

bond: length (Å)
N1#C2: 1.158
C2-C3: 1.435
C3:C4: 1.395
C4:C5: 1.388
C5:C6: 1.395
C6-C7: 1.494
C7=O8: 1.213
C7-C9: 1.516
C9-C10: 1.522
C10-C11: 1.529
C11-N12: 1.455
N12-C13: 1.370
C13:N14: 1.319
N14:S15: 1.636
S15:N16: 1.625
N16:C17: 1.317
C17-C18: 1.487
C18-N19: 1.513
N19=O20: 1.221
N19-O21: 1.222
C6:C22: 1.397
C22:C23: 1.384
C23:C3: 1.398
C18-C10: 1.541
C17:C13: 1.426

angle: value (degrees)
N1-C2-C3: 179.8
C2-C3-C4: 119.7
C2-C3-C23: 119.8
C4-C3-C23: 120.5
C3-C4-C5: 119.5
C4-C5-C6: 120.3
C5-C6-C7: 122.3
C5-C6-C22: 119.7
C7-C6-C22: 118.0
C6-C7-O8: 120.6
C6-C7-C9: 118.6
O8-C7-C9: 120.8
C7-C9-C10: 113.0
C9-C10-C11: 110.2

N#Cc1ccc(C(=O)C[C@H]2CNc3nsnc3[C@@H]2[N+](=O)[O-])cc1:

bond: length (Å)
N1#C2: 1.158
C2-C3: 1.435
C3:C4: 1.398
C4:C5: 1.384
C5:C6: 1.397
C6-C7: 1.496
C7=O8: 1.214
C7-C9: 1.515
C9-C10: 1.524
C10-C11: 1.532
C11-N12: 1.459
N12-C13: 1.370
C13:N14: 1.320
N14:S15: 1.635
S15:N16: 1.625
N16:C17: 1.318
C17-C18: 1.487
C18-N19: 1.516
N19=O20: 1.220
N19-O21: 1.219
C6:C22: 1.395
C22:C23: 1.388
C23:C3: 1.395
C18-C10: 1.537
C17:C13: 1.428

angle: value (degrees)
N1-C2-C3: 180.0
C2-C3-C4: 119.8
C2-C3-C23: 119.7
C4-C3-C23: 120.5
C3-C4-C5: 119.5
C4-C5-C6: 120.4
C5-C6-C7: 118.0
C5-C6-C22: 119.7
C7-C6-C22: 122.3
C6-C7-O8: 120.5
C6-C7-C9: 118.1
O8-C7-C9: 121.4
C7-C9-C10: 112.8
C9-C10-C11: 112.2